## Conformers, computed (gas phase, atoms numbered as in the SMILES, hydrogens last, ±0.4 kJ/mol)

### CO[C@@H]1CNC[C@@H](C(N)=O)[C@H]2N[C@](C)(CO)C[C@@H]21

conformer: shape | energy above the lowest (kJ/mol)
1: C1-O2-C3-C4 -136°; C6-C7-C8-N9 30°; C7-C8-N9-H29 8°; N12-C13-C15-O16 -48°; C13-C15-O16-H38 43°; hydrogen bond N9-H···N5 2.10 Å; hydrogen bond N12-H···O10 2.20 Å; hydrogen bond O16-H···N12 2.15 Å | 0.0
2: C1-O2-C3-C4 -72°; C6-C7-C8-N9 -109°; C7-C8-N9-H29 -175°; N12-C13-C15-O16 53°; C13-C15-O16-H38 -39°; hydrogen bond O16-H···N12 2.17 Å | 9.8
3: C1-O2-C3-C4 -59°; C6-C7-C8-N9 164°; C7-C8-N9-H29 177°; N12-C13-C15-O16 57°; C13-C15-O16-H38 72°; hydrogen bond N9-H···N12 2.01 Å | 13.3
4: C1-O2-C3-C4 -59°; C6-C7-C8-N9 166°; C7-C8-N9-H29 -2°; N12-C13-C15-O16 -53°; C13-C15-O16-H38 -178°; hydrogen bond N9-H···N12 2.01 Å | 17.2
5: C1-O2-C3-C4 -70°; C6-C7-C8-N9 31°; C7-C8-N9-H29 177°; N12-C13-C15-O16 -174°; C13-C15-O16-H38 -75°; hydrogen bond N9-H···N5 2.09 Å; hydrogen bond N12-H···O10 2.21 Å | 17.2

### CO[C@@H]1CNC[C@@H]1S(C)(=O)=O

1: C1-O2-C3-C4 -88°; C6-C7-S8-C9 -55° | 0.0
2: C1-O2-C3-C4 -162°; C6-C7-S8-C9 -75° | 1.0
3: C1-O2-C3-C4 -67°; C6-C7-S8-C9 175° | 4.5
4: C1-O2-C3-C4 -97°; C6-C7-S8-C9 77° | 6.8
5: C1-O2-C3-C4 -153°; C6-C7-S8-C9 60° | 11.5

### CO[C@@H]1CNC[C@@H]1[Si](C)(C)C

1: C1-O2-C3-C4 -82°; C6-C7-Si8-C9 69° | 0.0
2: C1-O2-C3-C4 -76°; C6-C7-Si8-C9 74° | 3.7
3: C1-O2-C3-C4 -72°; C6-C7-Si8-C9 -177° | 5.3
4: C1-O2-C3-C4 -142°; C6-C7-Si8-C9 -63° | 12.8
5: C1-O2-C3-C4 -158°; C6-C7-Si8-C9 172° | 15.5

### CO[C@@H]1CNC[C@@H]2[C@@H](CN)CC[C@H](CNc3cnc[nH]3)[C@@]21N

1: C1-O2-C3-C4 -69°; C7-C8-C9-N10 53°; C8-C9-N10-H36 -174°; C12-C13-C14-N15 -43°; C13-C14-N15-C16 -162°; O2 on C3 axial; C8 on C7 axial; C13 on C21 equatorial; N22 on C21 axial; C6 on C7 equatorial; C9 on C8 equatorial; C14 on C13 equatorial; N22 on C21 equatorial; C3 on C21 axial; hydrogen bond N15-H···O2 2.05 Å | 0.0
2: C1-O2-C3-C4 -82°; C7-C8-C9-N10 -180°; C8-C9-N10-H36 -176°; C12-C13-C14-N15 70°; C13-C14-N15-C16 73°; O2 on C3 axial; C8 on C7 axial; C13 on C21 equatorial; N22 on C21 axial; C6 on C7 equatorial; C9 on C8 equatorial; C14 on C13 equatorial; N22 on C21 equatorial; C3 on C21 axial | 1.1
3: C1-O2-C3-C4 -64°; C7-C8-C9-N10 -89°; C8-C9-N10-H36 -70°; C12-C13-C14-N15 -43°; C13-C14-N15-C16 -165°; O2 on C3 axial; C8 on C7 axial; C13 on C21 equatorial; N22 on C21 axial; C6 on C7 equatorial; C9 on C8 equatorial; C14 on C13 equatorial; N22 on C21 equatorial; C3 on C21 axial; hydrogen bond N15-H···O2 2.08 Å | 4.0
4: C1-O2-C3-C4 -80°; C7-C8-C9-N10 178°; C8-C9-N10-H36 56°; C12-C13-C14-N15 65°; C13-C14-N15-C16 76°; O2 on C3 axial; C8 on C7 axial; C13 on C21 equatorial; N22 on C21 axial; C6 on C7 equatorial; C9 on C8 equatorial; C14 on C13 equatorial; N22 on C21 equatorial; C3 on C21 axial | 7.4
5: C1-O2-C3-C4 -81°; C7-C8-C9-N10 -72°; C8-C9-N10-H36 -63°; C12-C13-C14-N15 157°; C13-C14-N15-C16 113°; hydrogen bond N20-H···N22 1.91 Å; hydrogen bond N22-H···N5 2.09 Å | 8.7

### CO[C@@H]1CNC[C@H]2[C@@H](CN)CC[C@H](CNc3cnc[nH]3)[C@@]12N

1: C1-O2-C3-C4 -58°; C7-C8-C9-N10 -165°; C8-C9-N10-H36 -61°; C12-C13-C14-N15 -80°; C13-C14-N15-C16 76°; O2 on C3 axial; C8 on C7 equatorial; C13 on C21 axial; N22 on C21 equatorial; C6 on C7 axial; C9 on C8 equatorial; C14 on C13 equatorial; N22 on C21 axial; C3 on C21 equatorial; hydrogen bond N20-H···N22 2.09 Å | 0.0
2: C1-O2-C3-C4 -61°; C7-C8-C9-N10 80°; C8-C9-N10-H36 72°; C12-C13-C14-N15 -64°; C13-C14-N15-C16 -171°; O2 on C3 axial; C8 on C7 equatorial; C13 on C21 axial; N22 on C21 equatorial; C6 on C7 axial; C9 on C8 equatorial; C14 on C13 equatorial; N22 on C21 axial; C3 on C21 equatorial; hydrogen bond N15-H···N22 2.03 Å | 1.5
3: C1-O2-C3-C4 -57°; C7-C8-C9-N10 79°; C8-C9-N10-H36 -175°; C12-C13-C14-N15 -82°; C13-C14-N15-C16 78°; O2 on C3 axial; C8 on C7 equatorial; C13 on C21 axial; N22 on C21 equatorial; C6 on C7 axial; C9 on C8 equatorial; C14 on C13 equatorial; N22 on C21 axial; C3 on C21 equatorial; hydrogen bond N20-H···N22 2.08 Å | 3.8
4: C1-O2-C3-C4 -59°; C7-C8-C9-N10 -165°; C8-C9-N10-H36 -70°; C12-C13-C14-N15 -66°; C13-C14-N15-C16 177°; O2 on C3 axial; C8 on C7 equatorial; C13 on C21 axial; N22 on C21 equatorial; C6 on C7 axial; C9 on C8 equatorial; C14 on C13 equatorial; N22 on C21 axial; C3 on C21 equatorial | 7.9
5: C1-O2-C3-C4 -60°; C7-C8-C9-N10 -166°; C8-C9-N10-H36 56°; C12-C13-C14-N15 58°; C13-C14-N15-C16 -179°; O2 on C3 axial; C8 on C7 equatorial; C13 on C21 axial; N22 on C21 equatorial; C6 on C7 axial; C9 on C8 equatorial; C14 on C13 equatorial; N22 on C21 axial; C3 on C21 equatorial | 11.9

### CO[C@@H]1CNCC[C@H]1CS[C@@H]1CNCC[C@@H]2CCC[C@H]21

1: C1-O2-C3-C4 -83°; C7-C8-C9-S10 66°; C8-C9-S10-C11 176°; C9-S10-C11-C12 77°; O2 on C3 equatorial; C9 on C8 equatorial | 0.0
2: C1-O2-C3-C4 -74°; C7-C8-C9-S10 -60°; C8-C9-S10-C11 -165°; C9-S10-C11-C12 -71°; O2 on C3 equatorial; C9 on C8 equatorial | 2.6
3: C1-O2-C3-C4 -83°; C7-C8-C9-S10 69°; C8-C9-S10-C11 -139°; C9-S10-C11-C12 75°; O2 on C3 equatorial; C9 on C8 equatorial | 4.4
4: C1-O2-C3-C4 -76°; C7-C8-C9-S10 -60°; C8-C9-S10-C11 -73°; C9-S10-C11-C12 105°; O2 on C3 equatorial; C9 on C8 equatorial | 9.3
5: C1-O2-C3-C4 -77°; C7-C8-C9-S10 -61°; C8-C9-S10-C11 93°; C9-S10-C11-C12 -168°; O2 on C3 equatorial; C9 on C8 equatorial | 15.0